Conformers (computed, gas phase, atoms numbered as in the SMILES, hydrogens last, ±0.1 kcal/mol)

C=CC/C(CCCl)=N/O:

conformer: shape, relative energy (kcal/mol)
1: C1-C2-C3-C4 114°; C2-C3-C4-C5 -67°; C3-C4-C5-C6 -107°; C4-C5-C6-Cl7 64°; C4-N8-O9-H19 179°, 0.00
2: C1-C2-C3-C4 -112°; C2-C3-C4-C5 63°; C3-C4-C5-C6 -103°; C4-C5-C6-Cl7 180°; C4-N8-O9-H19 178°, 0.19
3: C1-C2-C3-C4 -14°; C2-C3-C4-C5 -70°; C3-C4-C5-C6 -105°; C4-C5-C6-Cl7 64°; C4-N8-O9-H19 178°, 0.52
4: C1-C2-C3-C4 -15°; C2-C3-C4-C5 -71°; C3-C4-C5-C6 -101°; C4-C5-C6-Cl7 178°; C4-N8-O9-H19 179°, 1.03

C=CC/C(CCCl)=N\O:

1: C1-C2-C3-C4 113°; C2-C3-C4-C5 -92°; C3-C4-C5-C6 172°; C4-C5-C6-Cl7 -179°; C4-N8-O9-H19 179°, 0.00
2: C1-C2-C3-C4 114°; C2-C3-C4-C5 -94°; C3-C4-C5-C6 -78°; C4-C5-C6-Cl7 174°; C4-N8-O9-H19 180°, 0.74
3: C1-C2-C3-C4 -125°; C2-C3-C4-C5 98°; C3-C4-C5-C6 -60°; C4-C5-C6-Cl7 -65°; C4-N8-O9-H19 -179°, 0.85
4: C1-C2-C3-C4 115°; C2-C3-C4-C5 -89°; C3-C4-C5-C6 -59°; C4-C5-C6-Cl7 -58°; C4-N8-O9-H19 177°, 1.04
5: C1-C2-C3-C4 114°; C2-C3-C4-C5 88°; C3-C4-C5-C6 -175°; C4-C5-C6-Cl7 179°; C4-N8-O9-H19 -180°, 1.11

OC[C@H](Br)[C@H]1CO1:

1: H8-O1-C2-C3 -64°; O1-C2-C3-Br4 62°; C2-C3-C5-C6 -147°, 0.00
2: H8-O1-C2-C3 61°; O1-C2-C3-Br4 -63°; C2-C3-C5-C6 -146°, 0.12
3: H8-O1-C2-C3 45°; O1-C2-C3-Br4 60°; C2-C3-C5-C6 -32°; hydrogen bond O1-H···O7 1.99 Å, 2.16
4: H8-O1-C2-C3 -62°; O1-C2-C3-Br4 64°; C2-C3-C5-C6 98°, 2.20
5: H8-O1-C2-C3 -176°; O1-C2-C3-Br4 66°; C2-C3-C5-C6 -144°, 2.27